# Calculated deprotonation enthalpies (gas phase, 298.15 K, machine-learned potential, ±3 kJ/mol)

## COC(=O)C1(NO)CC1

ion formed: atom | deprotonation enthalpy (kJ/mol)
- COC(=O)C1(N[O-])CC1: O | 1565.2
- COC(=O)C1([N-]O)CC1: N | 1588.7

## COC(=O)C1(S(=O)(=O)NC2CCC([Si](C)(C)C)C2)CCCN1

- COC(=O)C1(S(=O)(=O)[N-]C2CCC([Si](C)(C)C)C2)CCCN1: N | 1414.9